Calculated bonds broken and formed (gas phase, 298.15 K, bond dissociation enthalpies in kJ/mol, ±3 kJ/mol)

CC(=O)OCOC(=O)c1ccccc1 + ClCl → Cl + CC(=O)OCOC(=O)c1cccc(Cl)c1
Broken: H-C in CC(=O)OCOC(=O)c1ccccc1 473.1, Cl-Cl in ClCl 242.0
Formed: H-Cl in Cl 431.1, C-Cl in CC(=O)OCOC(=O)c1cccc(Cl)c1 404.2
ΔH = 715.1 - 835.3 = -120.2 kJ/mol